**Calculated electron affinities of radicals (isolated molecules, 298.15 K, ±0.5 kcal/mol)**

radical	anion	electron affinity (kcal/mol)
[O]Cc1ccc(F)nn1	[O-]Cc1ccc(F)nn1	59.8
[O]Cc1ccc(O)nn1	[O-]Cc1ccc(O)nn1	55.9
[O]c1ccc(CO)nn1	[O-]c1ccc(CO)nn1	75.8
[O]c1ccc(C2CC2)nn1	[O-]c1ccc(C2CC2)nn1	66.2
[O]c1ccc(Cl)nn1	[O-]c1ccc(Cl)nn1	77.2
[S]c1ccc(Br)nn1	[S-]c1ccc(Br)nn1	73.1
[S]c1ccc(C2CC2)nn1	[S-]c1ccc(C2CC2)nn1	63.8
[S]c1ccc(Cl)nn1	[S-]c1ccc(Cl)nn1	72.3
[S]c1ccc(S)nn1	[S-]c1ccc(S)nn1	67.7
[S]c1cccnn1	[S-]c1cccnn1	66.7